Isomers, calculated (isolated molecules, 298.15 K):

C6H6O4 (±0.02 eV)

isomer: enthalpy above the lowest of these (eV)
C#CCOC(=O)[C@H](O)C=O: 0.000
C#C[C@H](O)C(=O)OCC=O: 0.034
Cc1ccc(C(=O)OO)o1: 0.326

C13H18N2O3S2 (±0.013 eV)

O=S(=O)(Nc1cccnc1)[C@]12CSC[C@H]1CC[C@H](O)C2: 0.000
O=S(=O)(Nc1cccnc1)[C@]12CSC[C@H]1CC[C@@H](O)C2: 0.084
O=S(=O)(Nc1cccnc1)[C@]12CSC[C@@H]1CC[C@@H](O)C2: 0.201
O=S(=O)(Nc1cccnc1)[C@]12CSC[C@@H]1CC[C@H](O)C2: 0.217

C8H16N2O2 (±0.01 eV)

COCCN(C)/C=C\NC(C)=O: 0.000
COCCN(C)/C=C/NC(C)=O: 0.106

C13H29BN2O2Si (±0.013 eV)

C[Si](C)(C)NC[C@]12CCN[C@H]1CC[C@H](B(O)O)CC2: 0.000
C[Si](C)(C)NC[C@]12CCN[C@@H]1CC[C@H](B(O)O)CC2: 0.065
C[Si](C)(C)NC[C@]12CCN[C@@H]1CC[C@@H](B(O)O)CC2: 0.093
C[Si](C)(C)NC[C@]12CCN[C@H]1CC[C@@H](B(O)O)CC2: 0.094

C5H8BrNO2 (±0.008 eV)

NC[C@H]1C[C@H](Br)OC1=O: 0.000
NC[C@H]1C[C@@H](Br)OC1=O: 0.109

C4H4BrN3S (±0.018 eV)

CSc1cnc(Br)nn1: 0.000
SCc1cc(Br)nnn1: 0.595
CSc1cnnnc1Br: 0.819